Computed positions (Å), displacements from the relaxed shape (Å), forces (eV/Å, ±0.009) and work on the way back, half of force times distance (eV), distorted molecules. Atoms in the order of the SMILES, hydrogens last

**CC(=O)OCSC(=O)CS**

18
positions, displacements, forces, work
C 0.599 0.793 3.178 0.175 -0.059 -0.040 -40.836 8.638 -9.583 3.636
C -0.167 -0.161 2.344 -0.133 0.118 -0.009 6.975 2.331 1.659 0.334
O -0.934 -0.982 2.396 0.077 -0.025 -0.130 -10.545 -4.477 2.833 0.534
O 0.770 -0.419 1.567 -0.034 0.034 0.265 5.537 -0.994 -9.785 1.408
C 0.354 -1.434 0.316 -0.069 0.051 -0.089 3.165 0.604 2.022 0.184
S -1.084 -0.906 -0.658 -0.131 0.100 -0.006 1.681 -0.901 0.648 0.157
C -0.120 -0.397 -2.011 -0.090 -0.076 -0.005 6.690 0.459 3.888 0.328
O 1.148 -0.263 -1.916 -0.025 0.065 0.169 -3.370 -1.016 -0.830 0.061
C -0.792 0.297 -2.970 0.116 -0.003 0.096 -8.372 -0.298 -7.479 0.844
S -0.956 2.077 -2.897 -0.094 -0.029 0.021 4.656 -0.362 -0.249 0.216
H 1.288 0.759 3.408 -0.184 0.035 -0.069 37.214 -3.261 10.760 3.852
H 0.372 1.932 2.741 0.040 0.149 0.082 0.959 -2.887 0.591 0.172
H -0.012 0.956 4.051 0.177 0.062 -0.060 -0.189 -0.127 0.932 0.049
H 1.470 -1.737 -0.117 0.187 -0.074 0.115 -3.470 1.379 0.516 0.346
H 0.016 -2.202 0.940 -0.099 0.169 -0.010 -0.554 -1.465 0.352 0.098
H -0.704 -0.051 -4.154 -0.150 -0.039 -0.109 0.626 0.758 3.165 0.234
H -2.076 -0.053 -2.899 -0.126 -0.065 0.043 3.365 0.875 0.049 0.239
H 0.699 2.032 -3.103 0.233 -0.171 -0.047 -3.531 0.745 0.510 0.487

Sum of the work: 13.179 eV. Energy above the relaxed shape: 11.581 eV

**C/C=C/[C@H]1C[C@H]1N**

18
positions, displacements, forces, work
C -0.739 -2.948 0.528 -0.003 -0.017 -0.007 0.677 0.343 0.296 0.005
C 0.170 -1.834 0.109 -0.036 0.006 -0.028 1.609 -1.582 0.533 0.041
C -0.137 -0.575 -0.083 0.020 -0.003 -0.014 -1.936 0.676 0.157 0.021
C 0.772 0.490 -0.451 -0.009 -0.003 0.012 1.780 -0.040 -0.690 0.012
C 0.319 1.584 -1.425 -0.014 -0.001 -0.016 2.228 0.084 0.285 0.018
C 0.578 1.883 0.030 -0.008 -0.027 0.002 0.564 1.141 -0.168 0.018
N -0.566 2.166 0.834 0.001 -0.008 -0.010 -0.547 0.689 1.059 0.008
H -1.709 -2.544 0.659 0.042 0.007 0.020 -1.171 0.212 0.098 0.023
H -0.779 -3.735 -0.213 -0.032 -0.003 -0.006 0.048 -0.236 -0.096 0.000
H -0.430 -3.371 1.496 0.011 0.010 0.012 0.025 0.028 -0.394 0.002
H 1.232 -2.102 0.072 -0.018 0.010 0.062 -0.200 0.010 -0.243 0.006
H -1.192 -0.299 0.054 0.002 -0.017 -0.004 0.394 0.089 -0.170 0.000
H 1.849 0.189 -0.552 0.038 0.011 0.008 -1.189 0.243 0.070 0.021
H 1.049 1.928 -2.184 0.017 -0.006 -0.030 -0.592 -0.262 0.682 0.014
H -0.678 1.570 -1.724 0.025 0.012 -0.012 -1.435 -0.091 -0.376 0.016
H 1.486 2.476 0.251 -0.017 0.027 0.008 -0.380 -0.550 -0.201 0.005
H -0.827 3.164 0.774 0.005 0.016 -0.005 0.277 -0.891 -0.007 0.006
H -0.371 1.974 1.830 0.001 -0.001 0.014 -0.150 0.134 -0.837 0.006

Sum of the work: 0.224 eV. Energy above the relaxed shape: 0.222 eV

**COC/C=C\COOC**

21
positions, displacements, forces, work
C -0.849 -2.015 -0.858 -0.064 -0.059 0.159 -0.726 0.868 -6.467 0.517
O -2.078 -1.544 -0.421 -0.046 0.032 0.052 -0.715 -4.402 -0.963 0.079
C -2.117 -0.276 -0.090 -0.072 -0.056 -0.024 1.817 1.168 3.986 0.146
C -1.221 -0.016 1.099 -0.023 -0.013 -0.053 1.485 1.522 0.388 0.037
C -0.340 1.035 1.208 -0.072 0.098 -0.128 -1.971 -9.371 10.686 1.072
C 0.152 1.976 0.514 0.020 -0.018 0.157 1.740 3.869 -12.978 1.036
O 1.487 1.757 -0.029 -0.010 -0.123 0.000 0.690 0.558 0.697 0.038
O 1.580 0.564 -0.934 0.018 -0.129 -0.065 0.384 0.900 2.029 0.121
C 2.633 -0.196 -0.237 0.098 -0.060 0.031 -2.616 -0.845 -3.303 0.154
H -0.517 -1.239 -1.807 -0.012 0.065 0.042 -0.569 -2.033 2.223 0.016
H -0.068 -1.920 -0.210 -0.079 -0.004 0.059 1.886 -0.063 2.174 0.010
H -0.919 -3.055 -1.380 -0.024 -0.079 -0.007 -0.160 1.834 1.432 0.076
H -3.045 -0.034 0.267 0.041 -0.037 0.103 -2.760 0.398 0.449 0.041
H -1.844 0.404 -0.779 -0.112 -0.016 0.115 0.853 2.077 -3.173 0.247
H -1.285 -0.754 1.923 0.101 -0.044 -0.030 0.047 0.649 -0.547 0.004
H 0.363 1.012 2.283 0.094 0.054 0.006 -2.099 -0.368 -2.421 0.116
H 0.035 2.962 0.663 -0.054 -0.020 -0.155 0.474 3.429 1.867 0.192
H -0.431 2.069 -0.554 0.063 0.066 -0.019 0.494 -0.523 1.749 0.018
H 2.241 -0.450 0.724 0.029 0.017 0.005 0.173 -0.439 0.533 0.000
H 2.614 -1.012 -1.024 -0.014 -0.023 -0.085 0.677 0.164 1.476 0.069
H 3.552 0.323 -0.247 0.062 -0.059 -0.051 0.896 0.606 0.162 -0.006

Sum of the work: 3.982 eV. Energy above the relaxed shape: 4.098 eV

**C/N=C(/CSC)c1ccc(C)cc1**

28
positions, displacements, forces, work
C -1.059 -1.655 2.128 0.000 0.000 0.000 -0.014 0.000 -0.024 0.000
N 0.217 -1.971 1.510 0.000 0.000 0.000 -0.013 -0.001 0.003 0.000
C 0.770 -1.133 0.722 0.000 0.000 0.000 0.014 -0.020 0.012 0.000
C 2.088 -1.521 0.113 0.000 0.000 0.000 -0.012 0.003 -0.004 0.000
S 1.882 -2.028 -1.615 0.000 0.000 0.000 0.005 -0.004 -0.001 0.000
C 1.027 -3.589 -1.344 0.000 0.000 0.000 -0.012 0.001 0.014 0.000
C 0.214 0.186 0.304 0.000 0.000 0.000 -0.025 0.020 -0.027 0.000
C 0.864 1.365 0.661 0.000 0.000 0.000 -0.019 0.015 -0.010 0.000
C 0.357 2.600 0.269 0.000 0.000 0.000 0.009 -0.036 -0.001 0.000
C -0.797 2.687 -0.506 0.000 0.000 0.000 0.091 0.016 0.008 0.000
C -1.324 4.016 -0.967 0.000 0.000 0.000 3.494 -0.126 -0.290 0.000
C -1.439 1.502 -0.868 0.000 0.000 0.000 -0.032 0.011 -0.011 0.000
C -0.945 0.268 -0.468 0.000 0.000 0.000 0.043 0.012 0.038 0.000
H -1.370 -0.615 2.020 0.000 0.000 0.000 0.005 0.000 0.001 0.000
H -0.993 -1.904 3.185 0.000 0.000 0.000 0.005 -0.005 0.014 0.000
H -1.828 -2.297 1.695 0.000 0.000 0.000 0.007 0.003 0.004 0.000
H 2.535 -2.334 0.681 0.000 0.000 0.000 -0.001 0.000 0.003 0.000
H 2.770 -0.672 0.084 0.000 0.000 0.000 0.010 0.004 0.001 0.000
H 0.780 -3.987 -2.325 0.000 0.000 0.000 -0.002 0.004 0.001 0.000
H 0.116 -3.439 -0.770 0.000 0.000 0.000 0.007 0.001 -0.012 0.000
H 1.671 -4.293 -0.820 0.000 0.000 0.000 0.002 0.000 -0.001 0.000
H 1.765 1.322 1.260 0.000 0.000 0.000 0.010 -0.003 0.004 0.000
H 0.869 3.506 0.567 0.000 0.000 0.000 -0.006 0.002 -0.005 0.000
H -2.322 4.055 -0.890 0.087 -0.003 -0.007 -3.716 0.126 0.297 0.163
H -0.904 4.830 -0.380 0.000 0.000 0.000 0.070 0.001 -0.006 0.000
H -1.069 4.192 -2.013 0.000 0.000 0.000 0.079 0.000 0.000 0.000
H -2.336 1.547 -1.473 0.000 0.000 0.000 0.007 -0.002 0.001 0.000
H -1.453 -0.640 -0.763 0.000 0.000 0.000 -0.010 -0.018 -0.007 0.000

Sum of the work: 0.163 eV. Energy above the relaxed shape: 0.149 eV